Calculated isomers (gas phase, 298.15 K)

**C12H20NP (±0.03 eV)**

{"isomer": "CC(C)c1ccc(P(C)C)c(CN)c1", "enthalpy_above_the_lowest_of_these_ev": 0.000}
{"isomer": "CCCN(CP(C)C)c1ccccc1", "enthalpy_above_the_lowest_of_these_ev": 0.498}

**C10H16FNO (±0.01 eV)**

{"isomer": "N#C[C@H]1[C@@H](CCO)CCC[C@H]1CF", "enthalpy_above_the_lowest_of_these_ev": 0.000}
{"isomer": "N#C[C@H]1[C@H](CCO)CCC[C@@H]1CF", "enthalpy_above_the_lowest_of_these_ev": 0.052}
{"isomer": "N#C[C@H]1[C@@H](CCO)CCC[C@@H]1CF", "enthalpy_above_the_lowest_of_these_ev": 0.113}
{"isomer": "N#C[C@H]1[C@H](CCO)CCC[C@H]1CF", "enthalpy_above_the_lowest_of_these_ev": 0.172}